# Electron affinities of radicals, computed (gas phase, 298.15 K, machine-learned potential, ±0.6 kcal/mol)

radical	anion	electron affinity (kcal/mol)
Cc1ccc2c(c1)[N]C=C2C(C)C	Cc1ccc2c(C(C)C)c[n-]c2c1	52.8